# Reaction thermochemistry (computed, gas phase, 298.15 K, ±3 kJ/mol)

reaction	type	ΔH (kJ/mol)	ΔG (kJ/mol)
N#Cc1cnc(C=O)nc1 + O[N+](=O)[O-] ⇌ N#Cc1cnc(C=O)nc1[N+](=O)[O-] + O	nitration of the aromatic ring with nitric acid	-82.1	-76.9
N#Cc1cnc(C=O)nc1 + C ⇌ C=O + Cc1ncc(C#N)cn1	exchange of groups with methane	13.6	6.4
N#Cc1cnc(C=O)nc1 + OO ⇌ N#Cc1cnc(C(=O)O)nc1 + O	oxidation of the C(=O)-H group with hydrogen peroxide	-359.6	-352.3
N#Cc1cnc(C=O)nc1 + [H][H] ⇌ N#Cc1cnc(CO)nc1	hydrogenation of the C=O bond	-98.4	-62.0
C=CCC=CC(=O)CC=C + BrBr ⇌ C=CCC=CC(=O)CC(Br)CBr	addition of bromine to the C=C bond	-125.8	-74.8
C=CCC=CC(=O)CC=C + [H][H] ⇌ C=CCC=CC(O)CC=C	hydrogenation of the C=O bond	-56.1	-17.3
C=CCC=CC(=O)CC=C + O ⇌ C=CCC(=O)C=CCC(C)O	addition of water to the C=C bond	-55.8	-2.9
C=CCC=CC(=O)CC=C + Br ⇌ C=CCC(=O)CC(Br)CC=C	addition of hydrogen bromide to the C=C bond	-70.6	-22.9
CN=C(Cc1ccc(OC)cc1)N(C)C + O[N+](=O)[O-] ⇌ CN=C(Cc1ccc(OC)cc1[N+](=O)[O-])N(C)C + O	nitration of the aromatic ring with nitric acid	-118.0	-108.4
CN=C(Cc1ccc(OC)cc1)N(C)C + C ⇌ CN=C(C)N(C)C + COc1ccc(C)cc1	exchange of groups with methane	13.9	-2.1
CN=C(Cc1ccc(OC)cc1)N(C)C + ClCl ⇌ CN=C(Cc1ccc(OC)c(Cl)c1)N(C)C + Cl	chlorination of the aromatic ring	-115.6	-112.6
CN=C(Cc1ccc(OC)cc1)N(C)C + ClCl ⇌ CN=C(Cc1ccc(OC)cc1Cl)N(C)C + Cl	chlorination of the aromatic ring	-126.0	-122.8
C=CC1CCC(c2ccccc2)CC1C=C + [H][H] ⇌ C=CC1CCC(c2ccccc2)CC1CC	hydrogenation of the C=C bond	-123.4	-85.4
C=CC1CCC(c2ccccc2)CC1C=C + C ⇌ C=C + C=CC1CCC(c2ccccc2)CC1C	exchange of groups with methane	19.2	16.6
C=CC1CCC(c2ccccc2)CC1C=C + BrBr ⇌ C=CC1CCC(c2ccccc2)CC1C(Br)CBr	addition of bromine to the C=C bond	-111.9	-59.9
C=CC1CCC(c2ccccc2)CC1C=C + Br ⇌ C=CC1CC(c2ccccc2)CCC1CCBr	addition of hydrogen bromide to the C=C bond	-68.1	-19.4
COC(=O)OCS(C)=O + O ⇌ COC(=O)O + CS(=O)CO	hydrolysis of the C(=O)-O bond	-8.9	-11.9
COC(=O)OCS(C)=O + ClCl ⇌ COC(=O)OCS(=O)CCl + Cl	chlorination of a saturated carbon	-106.3	-101.4
COC(=O)OCS(C)=O + O ⇌ CO + CS(=O)COC(=O)O	hydrolysis of the C(=O)-O bond	21.4	16.6
COC(=O)OCS(C)=O + ClCl ⇌ COC(=O)OC(Cl)S(C)=O + Cl	chlorination of a saturated carbon	-117.7	-114.1
NCc1nccc(N)n1 + ClCl ⇌ NCc1nc(N)cc(Cl)n1 + Cl	chlorination of the aromatic ring	-130.7	-128.4
NCc1nccc(N)n1 + O[N+](=O)[O-] ⇌ NCc1ncc([N+](=O)[O-])c(N)n1 + O	nitration of the aromatic ring with nitric acid	-127.1	-120.4
NCc1nccc(N)n1 + C ⇌ CN + Cc1nccc(N)n1	exchange of groups with methane	18.8	9.6
NCc1nccc(N)n1 + O[N+](=O)[O-] ⇌ NCc1nc(N)cc([N+](=O)[O-])n1 + O	nitration of the aromatic ring with nitric acid	-118.7	-113.8
O=CCC(=O)Nc1cccc(F)c1 + OO ⇌ O=C(O)CC(=O)Nc1cccc(F)c1 + O	oxidation of the C(=O)-H group with hydrogen peroxide	-370.8	-364.3
O=CCC(=O)Nc1cccc(F)c1 + O[N+](=O)[O-] ⇌ O=CCC(=O)Nc1cc(F)ccc1[N+](=O)[O-] + O	nitration of the aromatic ring with nitric acid	-115.0	-108.2
O=CCC(=O)Nc1cccc(F)c1 + NO ⇌ O=C(CC=NO)Nc1cccc(F)c1 + O	oxime formation	-56.9	-48.4
O=CCC(=O)Nc1cccc(F)c1 + C ⇌ CCC=O + O=CNc1cccc(F)c1	exchange of groups with methane	35.4	25.4
CCc1cccc(CN)c1 + ClCl ⇌ CCc1ccc(Cl)c(CN)c1 + Cl	chlorination of the aromatic ring	-127.3	-123.4
CCc1cccc(CN)c1 + ClCl ⇌ CCc1cc(CN)ccc1Cl + Cl	chlorination of the aromatic ring	-125.4	-122.1
CCc1cccc(CN)c1 + ClCl ⇌ CC(Cl)c1cccc(CN)c1 + Cl	chlorination of a saturated carbon	-127.0	-122.8
CCc1cccc(CN)c1 + C ⇌ CC + Cc1cccc(CN)c1	exchange of groups with methane	11.1	5.6